Calculated positions (Å), molecules relaxed and distorted. Atoms in the order of the SMILES, hydrogens last

O=C(Br)C(=O)c1ccc([N+](=O)[O-])cc1

1.048 eV higher:
atom x y z
O1 1.798 -3.160 -0.098
C2 1.127 -2.962 0.862
Br3 0.551 -4.390 2.094
C4 1.008 -1.492 1.522
O5 1.432 -1.324 2.611
C6 0.450 -0.533 0.630
C7 0.394 0.806 1.162
C8 -0.232 1.795 0.477
C9 -0.741 1.478 -0.906
N10 -1.369 2.506 -1.733
O11 -1.378 3.658 -1.245
O12 -1.830 2.199 -2.780
C13 -0.669 0.193 -1.335
C14 -0.101 -0.842 -0.638
H15 0.808 1.014 2.042
H16 -0.265 2.820 0.709
H17 -1.183 -0.105 -2.347
H18 -0.140 -1.843 -0.968

Relaxed:
atom x y z
O1 1.766 -3.184 -0.095
C2 1.225 -2.948 0.932
Br3 0.548 -4.318 2.108
C4 1.044 -1.535 1.510
O5 1.440 -1.319 2.627
C6 0.434 -0.504 0.632
C7 0.391 0.807 1.112
C8 -0.188 1.808 0.349
C9 -0.722 1.466 -0.885
N10 -1.342 2.524 -1.701
O11 -1.350 3.656 -1.242
O12 -1.807 2.200 -2.783
C13 -0.700 0.175 -1.383
C14 -0.111 -0.819 -0.614
H15 0.814 1.023 2.082
H16 -0.233 2.829 0.689
H17 -1.132 -0.035 -2.348
H18 -0.075 -1.829 -0.993

OB(O)/C=C/[C@H]1C[C@@H]1OC(F)(F)F

10.757 eV higher:
atom x y z
O1 1.125 3.200 2.272
B2 1.813 2.602 0.837
O3 2.900 3.597 0.732
C4 1.559 1.344 0.334
C5 0.639 0.626 0.463
C6 0.267 -0.655 -0.113
C7 -0.304 -1.604 0.748
C8 -1.232 -0.952 -0.335
O9 -1.438 -1.582 -1.775
C10 -2.451 -2.408 -1.845
F11 -2.563 -2.852 -3.018
F12 -2.524 -3.428 -1.001
F13 -3.573 -1.772 -1.351
H14 1.209 3.939 2.318
H15 3.653 3.264 -0.041
H16 2.536 1.052 -0.494
H17 -0.118 1.029 1.201
H18 0.935 -0.901 -1.030
H19 -0.691 -1.482 1.483
H20 0.215 -2.548 0.212
H21 -1.957 -0.395 -0.037

Relaxed:
atom x y z
O1 0.993 3.113 2.017
B2 1.901 2.736 1.072
O3 2.983 3.550 0.874
C4 1.662 1.422 0.279
C5 0.589 0.650 0.502
C6 0.292 -0.608 -0.198
C7 -0.355 -1.754 0.562
C8 -1.134 -0.982 -0.440
O9 -1.373 -1.572 -1.704
C10 -2.469 -2.347 -1.765
F11 -2.587 -2.792 -3.003
F12 -2.407 -3.400 -0.946
F13 -3.582 -1.679 -1.449
H14 1.242 3.937 2.439
H15 3.580 3.228 0.198
H16 2.367 1.097 -0.482
H17 -0.123 0.958 1.263
H18 0.975 -0.897 -0.984
H19 -0.587 -1.603 1.606
H20 -0.053 -2.751 0.284
H21 -1.915 -0.306 -0.124

C=CCO/C=C\C(N)=O

0.380 eV higher:
atom x y z
C1 1.103 0.603 2.027
C2 -0.173 0.791 2.265
C3 -1.280 0.703 1.215
O4 -0.758 0.400 -0.029
C5 -0.536 -0.971 -0.222
C6 0.037 -1.493 -1.257
C7 0.631 -0.758 -2.423
N8 0.619 0.546 -2.409
O9 1.178 -1.429 -3.303
H10 1.460 0.371 1.067
H11 1.834 0.640 2.787
H12 -0.518 1.037 3.282
H13 -2.043 0.023 1.592
H14 -1.703 1.710 1.092
H15 -0.940 -1.628 0.592
H16 0.119 -2.535 -1.276
H17 0.040 1.035 -1.728
H18 0.967 1.022 -3.252

Relaxed:
atom x y z
C1 1.113 0.584 2.017
C2 -0.176 0.790 2.273
C3 -1.268 0.724 1.252
O4 -0.802 0.355 -0.039
C5 -0.572 -0.973 -0.203
C6 0.049 -1.496 -1.264
C7 0.642 -0.794 -2.426
N8 0.582 0.563 -2.430
O9 1.173 -1.426 -3.325
H10 1.462 0.347 1.023
H11 1.848 0.649 2.806
H12 -0.503 1.026 3.279
H13 -2.048 0.027 1.570
H14 -1.734 1.701 1.129
H15 -0.946 -1.606 0.594
H16 0.143 -2.569 -1.302
H17 0.083 1.064 -1.719
H18 0.948 1.035 -3.236

CC(=O)NCC(N)(C#N)C#N

4.216 eV higher:
atom x y z
C1 1.286 -0.178 -2.619
C2 0.490 -0.545 -1.491
O3 0.528 -1.744 -1.111
N4 -0.356 0.402 -0.943
C5 -1.107 -0.019 0.130
C6 -0.355 0.225 1.613
N7 0.795 -0.336 1.577
C8 -1.580 -0.202 2.660
N9 -2.205 -0.410 3.444
C10 -0.255 1.669 1.605
N11 -0.238 2.813 1.625
H12 2.394 -0.045 -2.225
H13 0.956 0.709 -3.068
H14 1.465 -0.956 -3.439
H15 -0.211 1.326 -1.314
H16 -2.153 0.603 0.081
H17 -1.395 -0.993 0.197
H18 1.076 -0.445 2.446
H19 0.662 -1.370 1.125

Relaxed:
atom x y z
C1 1.381 -0.170 -2.615
C2 0.484 -0.654 -1.511
O3 0.510 -1.800 -1.096
N4 -0.368 0.279 -0.989
C5 -1.195 -0.039 0.134
C6 -0.499 0.254 1.490
N7 0.786 -0.410 1.536
C8 -1.438 -0.166 2.560
N9 -2.161 -0.547 3.379
C10 -0.284 1.714 1.594
N11 -0.125 2.859 1.603
H12 2.379 -0.031 -2.204
H13 1.046 0.768 -3.052
H14 1.435 -0.936 -3.382
H15 -0.283 1.236 -1.282
H16 -2.125 0.524 0.093
H17 -1.419 -1.103 0.102
H18 1.161 -0.430 2.474
H19 0.713 -1.350 1.167